# Calculated bond dissociation enthalpies (isolated molecules, 298.15 K, machine-learned potential, ±2 kJ/mol)

## OCc1cccc(C=CCc2ccccc2)c1

bond	radicals formed	bond dissociation enthalpy (kJ/mol)
C-H	OCc1cccc(C=C[CH]c2ccccc2)c1 + [H] (hydrogen atom)	327
C-O	[OH] (hydroxyl radical) + [CH2]c1cccc(C=CCc2ccccc2)c1	340
C-H	O[CH]c1cccc(C=CCc2ccccc2)c1 + [H] (hydrogen atom)	348
C-C	[CH2]C=Cc1cccc(CO)c1 + [c]1ccccc1 (phenyl radical)	351
C-C	[CH]=Cc1cccc(CO)c1 + [CH2]c1ccccc1 (benzyl radical)	377
C-C	[CH2]O + [c]1cccc(C=CCc2ccccc2)c1	414
C-H	OCc1cccc([C]=CCc2ccccc2)c1 + [H] (hydrogen atom)	424
O-H	[O]Cc1cccc(C=CCc2ccccc2)c1 + [H] (hydrogen atom)	438
C-H	OCc1cccc(C=[C]Cc2ccccc2)c1 + [H] (hydrogen atom)	450
C-H	OCc1[c]c(C=CCc2ccccc2)ccc1 + [H] (hydrogen atom)	469
C-H	OCc1cccc(C=CCc2c[c]ccc2)c1 + [H] (hydrogen atom)	471
C-H	OCc1c[c]cc(C=CCc2ccccc2)c1 + [H] (hydrogen atom)	471
C-H	OCc1cccc(C=CCc2[c]cccc2)c1 + [H] (hydrogen atom)	471
C-H	OCc1cccc(C=CCc2cc[c]cc2)c1 + [H] (hydrogen atom)	472
C-H	OCc1cc[c]c(C=CCc2ccccc2)c1 + [H] (hydrogen atom)	473
C-H	OCc1[c]ccc(C=CCc2ccccc2)c1 + [H] (hydrogen atom)	476
C-C	OCc1c[c]ccc1 + [CH]=CCc1ccccc1	489

## COC(=O)CCCCCC(=O)O

bond	radicals formed	bond dissociation enthalpy (kJ/mol)
C-C	[CH2]C(=O)OC + [CH2]CCCC(=O)O	360
C-C	[CH2]CCCC(=O)OC + [CH2]C(=O)O	360
C-O	[CH3] (methyl radical) + [O]C(=O)CCCCCC(=O)O	367
C-C	[CH2]CC(=O)OC + [CH2]CCC(=O)O	374
C-C	[CH2]CCC(=O)OC + [CH2]CC(=O)O	375
C-C	[CH2]CCCCC(=O)OC + O=[C]O	390
C-H	COC(=O)[CH]CCCCC(=O)O + [H] (hydrogen atom)	392
C-C	CO[C]=O + [CH2]CCCCC(=O)O	393
C-H	COC(=O)CCCC[CH]C(=O)O + [H] (hydrogen atom)	394
C-H	COC(=O)CCC[CH]CC(=O)O + [H] (hydrogen atom)	412
C-H	COC(=O)CC[CH]CCC(=O)O + [H] (hydrogen atom)	415
C-H	[CH2]OC(=O)CCCCCC(=O)O + [H] (hydrogen atom)	416
C-H	COC(=O)C[CH]CCCC(=O)O + [H] (hydrogen atom)	416
C-O	C[O] (methoxy radical) + O=[C]CCCCCC(=O)O	419
C-O	COC(=O)CCCCC[C]=O + [OH] (hydroxyl radical)	457
O-H	COC(=O)CCCCCC([O])=O + [H] (hydrogen atom)	458

## O=[N+]([O-])c1ccc(C2C=COC=C2)cc1

bond	radicals formed	bond dissociation enthalpy (kJ/mol)
C-H	O=[N+]([O-])c1ccc([C]2C=COC=C2)cc1 + [H] (hydrogen atom)	283
C-N	O=[N+][O-] + [c]1ccc(C2C=COC=C2)cc1	310
C-C	O=[N+]([O-])c1cc[c]cc1 + [CH]1C=COC=C1	328
C-H	O=[N+]([O-])c1ccc(C2C=[C]OC=C2)cc1 + [H] (hydrogen atom)	476
C-H	O=[N+]([O-])c1ccc(C2[C]=COC=C2)cc1 + [H] (hydrogen atom)	476
C-H	O=[N+]([O-])c1c[c]c(C2C=COC=C2)cc1 + [H] (hydrogen atom)	477
C-H	O=[N+]([O-])c1[c]cc(C2C=COC=C2)cc1 + [H] (hydrogen atom)	482

## N#CC(N)C(=O)NC[N+](=O)[O-]

bond	radicals formed	bond dissociation enthalpy (kJ/mol)
C-N	[CH2]NC(=O)C(N)C#N + O=[N+][O-]	228
C-C	N#C[CH]N + O=[C]NC[N+](=O)[O-]	300
C-H	N#C[C](N)C(=O)NC[N+](=O)[O-] + [H] (hydrogen atom)	307
C-N	N#C[CH]C(=O)NC[N+](=O)[O-] + [NH2] (amino radical)	318
C-H	N#CC(N)C(=O)N[CH][N+](=O)[O-] + [H] (hydrogen atom)	374
C-C	[C]#N + N[CH]C(=O)NC[N+](=O)[O-]	404
C-N	N#CC(N)[C]=O + [NH]C[N+](=O)[O-]	414
C-N	N#CC(N)C([NH])=O + [CH2][N+](=O)[O-]	414
N-H	N#CC([NH])C(=O)NC[N+](=O)[O-] + [H] (hydrogen atom)	431
N-H	N#CC(N)C(=O)[N]C[N+](=O)[O-] + [H] (hydrogen atom)	472

## CN(C)C1CCC(C(N)=O)C1

bond	radicals formed	bond dissociation enthalpy (kJ/mol)
C-N	[CH3] (methyl radical) + C[N]C1CCC(C(N)=O)C1	316
C-N	C[N]C + NC(=O)C1C[CH]CC1	325
C-C	CN(C)C1C[CH]CC1 + N[C]=O	352
C-H	CN(C)C1CC[C](C(N)=O)C1 + [H] (hydrogen atom)	374
C-H	CN(C)[C]1CCC(C(N)=O)C1 + [H] (hydrogen atom)	378
C-H	[CH2]N(C)C1CCC(C(N)=O)C1 + [H] (hydrogen atom)	389
C-H	CN(C)C1[CH]C(C(N)=O)CC1 + [H] (hydrogen atom)	400
C-H	CN(C)C1C[CH]C(C(N)=O)C1 + [H] (hydrogen atom)	404
C-H	CN(C)C1[CH]CC(C(N)=O)C1 + [H] (hydrogen atom)	409
C-N	CN(C)C1CCC([C]=O)C1 + [NH2] (amino radical)	413
N-H	CN(C)C1CCC(C([NH])=O)C1 + [H] (hydrogen atom)	468

## CN(C)C1=CC1CC(=O)O

bond	radicals formed	bond dissociation enthalpy (kJ/mol)
C-N	[CH3] (methyl radical) + C[N]C1=CC1CC(=O)O	297
C-C	CN(C)C1=C[CH]1 + [CH2]C(=O)O	346
C-C	[CH2]C1C=C1N(C)C + O=[C]O	379
C-H	CN(C)C1=CC1[CH]C(=O)O + [H] (hydrogen atom)	380
C-H	[CH2]N(C)C1=CC1CC(=O)O + [H] (hydrogen atom)	386
C-H	CN(C)C1=C[C]1CC(=O)O + [H] (hydrogen atom)	395
C-N	C[N]C + O=C(O)CC1[C]=C1	407
C-O	CN(C)C1=CC1C[C]=O + [OH] (hydroxyl radical)	456
O-H	CN(C)C1=CC1CC([O])=O + [H] (hydrogen atom)	457
C-H	CN(C)C1=[C]C1CC(=O)O + [H] (hydrogen atom)	464

## CC(C)CNS(=O)(=O)CN

bond	radicals formed	bond dissociation enthalpy (kJ/mol)
C-S	CC(C)CN[S](=O)=O + [CH2]N	287
N-S	CC(C)C[NH] + NC[S](=O)=O	305
C-C	C[CH]C (isopropyl radical) + [CH2]NS(=O)(=O)CN	354
C-C	[CH3] (methyl radical) + C[CH]CNS(=O)(=O)CN	375
C-N	[CH2]C(C)C + [NH]S(=O)(=O)CN	375
C-N	[CH2]S(=O)(=O)NCC(C)C + [NH2] (amino radical)	377
C-H	CC(C)CNS(=O)(=O)[CH]N + [H] (hydrogen atom)	383
C-H	CC(C)[CH]NS(=O)(=O)CN + [H] (hydrogen atom)	405
C-H	C[C](C)CNS(=O)(=O)CN + [H] (hydrogen atom)	408
N-H	CC(C)C[N]S(=O)(=O)CN + [H] (hydrogen atom)	417
C-H	[CH2]C(C)CNS(=O)(=O)CN + [H] (hydrogen atom)	428
N-H	CC(C)CNS(=O)(=O)C[NH] + [H] (hydrogen atom)	432

## O=C(O)c1coc(Br)n1

bond	radicals formed	bond dissociation enthalpy (kJ/mol)
C-Br	O=C(O)c1co[c]n1 + [Br] (bromine atom)	353
C-O	O=[C]c1coc(Br)n1 + [OH] (hydroxyl radical)	460
C-C	O=[C]O + Brc1n[c]co1	465
O-H	[O]C(=O)c1coc(Br)n1 + [H] (hydrogen atom)	466
C-H	O=C(O)c1[c]oc(Br)n1 + [H] (hydrogen atom)	516